Reaction energies, calculated (gas phase, 298.15 K, ±3 kJ/mol)

reaction: type | ΔH (kJ/mol) | Gibbs energy of reaction (kJ/mol)
CCCc1ccncc1CC + ClCl -> CCCc1ccnc(Cl)c1CC + Cl: chlorination of the aromatic ring | -131 | -128
CCCc1ccncc1CC + C -> CCC + CCc1cnccc1C: exchange of groups with methane | 11 | 4